Conformers (calculated, isolated molecules, atoms numbered as in the SMILES, hydrogens last, ±0.1 kcal/mol)

COC(=O)/C=C\C=N/Oc1ccccc1:

conformer: shape, energy above the lowest (kcal/mol)
1: C1-O2-C3-O4 0°; O2-C3-C5-C6 180°; C5-C6-C7-N8 180°; C7-N8-O9-C10 180°; N8-O9-C10-C11 0°, 0.00
2: C1-O2-C3-O4 0°; O2-C3-C5-C6 2°; C5-C6-C7-N8 180°; C7-N8-O9-C10 -178°; N8-O9-C10-C11 -174°, 1.62

COC(=O)/C=C\C=N\Oc1ccccc1:

1: C1-O2-C3-O4 0°; O2-C3-C5-C6 -180°; C5-C6-C7-N8 180°; C7-N8-O9-C10 180°; N8-O9-C10-C11 180°, 0.00
2: C1-O2-C3-O4 0°; O2-C3-C5-C6 -1°; C5-C6-C7-N8 -180°; C7-N8-O9-C10 -178°; N8-O9-C10-C11 -174°, 1.61

C#CC/C(Cc1ccc(OC)cc1)=N/O:

1: C2-C3-C4-C5 -58°; C3-C4-C5-C6 -71°; C4-C5-C6-C7 -73°; C8-C9-O10-C11 -179°; C4-N14-O15-H28 178°, 0.00
2: C2-C3-C4-C5 -56°; C3-C4-C5-C6 -68°; C4-C5-C6-C7 107°; C8-C9-O10-C11 1°; C4-N14-O15-H28 178°, 0.01
3: C2-C3-C4-C5 -60°; C3-C4-C5-C6 -73°; C4-C5-C6-C7 -69°; C8-C9-O10-C11 180°; C4-N14-O15-H28 177°, 0.02
4: C2-C3-C4-C5 -58°; C3-C4-C5-C6 -70°; C4-C5-C6-C7 -74°; C8-C9-O10-C11 1°; C4-N14-O15-H28 177°, 0.09

FC(F)c1cccc2cc(Br)cnc12:

1: F1-C2-C4-C5 96°, 0.00
2: F1-C2-C4-C5 -120°, 3.08

CS[C@H]1C[C@H](F)CN1C#C[C@H]1C[C@H]1C(N)=O:

1: C1-S2-C3-C4 -69°; C12-C13-C14-N15 170°; C13-C14-N15-H30 -21°, 0.00
2: C1-S2-C3-C4 155°; C12-C13-C14-N15 34°; C13-C14-N15-H30 170°, 0.12
3: C1-S2-C3-C4 -61°; C12-C13-C14-N15 49°; C13-C14-N15-H30 26°, 0.77
4: C1-S2-C3-C4 -173°; C12-C13-C14-N15 -167°; C13-C14-N15-H30 -12°, 2.14
5: C1-S2-C3-C4 178°; C12-C13-C14-N15 -14°; C13-C14-N15-H30 -10°, 3.09

CS[C@H]1C[C@H](F)CN1C#C[C@@H]1C[C@@H]1C(N)=O:

1: C1-S2-C3-C4 153°; C12-C13-C14-N15 -38°; C13-C14-N15-H30 -26°, 0.00
2: C1-S2-C3-C4 172°; C12-C13-C14-N15 -34°; C13-C14-N15-H30 -26°, 0.40
3: C1-S2-C3-C4 -64°; C12-C13-C14-N15 -150°; C13-C14-N15-H30 30°, 0.49
4: C1-S2-C3-C4 93°; C12-C13-C14-N15 -174°; C13-C14-N15-H30 162°, 0.75
5: C1-S2-C3-C4 109°; C12-C13-C14-N15 -35°; C13-C14-N15-H30 -26°, 1.29